Enthalpies of isomers, computed (gas phase, 298.15 K)

C13H16O2 (±1 kJ/mol):

| isomer | ΔH relative to the lowest isomer listed (kJ/mol) |
| --- | --- |
| CCC/C=C/c1cccc(C(=O)OC)c1 | 0 |
| CCC/C=C\c1cccc(C(=O)OC)c1 | 6 |

C14H20N6O2 (±1.3 kJ/mol):

| isomer | ΔH relative to the lowest isomer listed (kJ/mol) |
| --- | --- |
| CO[C@H](CC[C@@H]1CCNC1)c1ccc(Cc2nnno2)nn1 | 1 |
| CO[C@H](CC[C@H]1CCNC1)c1ccc(Cc2nnno2)nn1 | 0 |

C4H9N3O (±1.5 kJ/mol):

| isomer | ΔH relative to the lowest isomer listed (kJ/mol) |
| --- | --- |
| NC[C@H]1C(=O)N[C@H]1N | 56 |
| CC(=O)N[N@]1C[C@H]1N | 196 |
| C=C(C)NC(=O)NN | 94 |
| CC(=O)NC(=N)CN | 0 |
| NC(=O)[C@H]1CNCN1 | 22 |
| COC[C@H]1CN=NN1 | 239 |

C11H24BNO3SSi (±1.2 kJ/mol):

| isomer | ΔH relative to the lowest isomer listed (kJ/mol) |
| --- | --- |
| CS[C@]1(/C=N\O)[C@H](C)CC[C@H]1[Si](C)(C)CB(O)O | 10 |
| CS[C@]1(/C=N/O)[C@H](C)CC[C@H]1[Si](C)(C)CB(O)O | 8 |
| CS[C@]1(/C=N/O)[C@@H](C)CC[C@H]1[Si](C)(C)CB(O)O | 0 |
| CS[C@]1(/C=N\O)[C@@H](C)CC[C@H]1[Si](C)(C)CB(O)O | 32 |

C6H11NS (±0.8 kJ/mol):

| isomer | ΔH relative to the lowest isomer listed (kJ/mol) |
| --- | --- |
| C=CC/C(CS)=N\C | 0 |
| C=CC/C(CS)=N/C | 5 |

C12H14N2O3 (±1.1 kJ/mol):

| isomer | ΔH relative to the lowest isomer listed (kJ/mol) |
| --- | --- |
| C=C[C@H](O/C=C/CN)c1ccc([N+](=O)[O-])cc1 | 0 |
| C=C[C@H](O/C=C\CN)c1ccc([N+](=O)[O-])cc1 | 1 |

C7H6FNOS (±0.9 kJ/mol):

| isomer | ΔH relative to the lowest isomer listed (kJ/mol) |
| --- | --- |
| O=C1N[C@H](F)[C@@H]1c1cccs1 | 3 |
| O=C1N[C@H](F)[C@H]1c1cccs1 | 0 |

C11H10N2O3 (±1.1 kJ/mol):

| isomer | ΔH relative to the lowest isomer listed (kJ/mol) |
| --- | --- |
| C=C[C@H]1NC(=O)[C@@H]1c1ccc([N+](=O)[O-])cc1 | 0 |
| C=C[C@H]1NC(=O)[C@H]1c1ccc([N+](=O)[O-])cc1 | 2 |